## Bonds broken and formed, computed (gas phase, 298.15 K, bond dissociation enthalpies in kJ/mol, from a machine-learned potential, ±2 kJ/mol)

CC(C)(CC(F)F)c1ccccc1 + hydrogen chloride, Cl → CC(C)(CCl)c1ccccc1 + FCF
Broken: C-C in CC(C)(CC(F)F)c1ccccc1 399.9, Cl-H in hydrogen chloride, Cl 431.1
Formed: C-Cl in CC(C)(CCl)c1ccccc1 357.6, C-H in FCF 425.1
ΔH = 831.0 - 782.7 = 48.3 kJ/mol